Vibrations, calculated (isolated molecules, harmonic)

O=C(C/C=N\O)N[C@@H]1CCOC1, C7H12N2O3:

Frequencies (harmonic, cm-1): 16, 31, 62, 75, 97, 168, 206, 262, 277, 348, 414, 430, 468, 517, 552, 625, 654, 684, 749, 781, 840, 879, 904, 916, 933, 945, 961, 981, 990, 1027, 1070, 1113, 1129, 1169, 1197, 1241, 1242, 1270, 1301, 1301, 1306, 1320, 1336, 1356, 1380, 1395, 1399, 1482, 1502, 1506, 1528, 1567, 1701, 1747, 2996, 3005, 3075, 3085, 3114, 3124, 3135, 3143, 3156, 3193, 3588, 3840
Zero-point energy: 125.5 kcal/mol
Entropy at 298.15 K (vibrations below 60 cm^-1 counted as 60): 456.9 J/(mol K)
Rotational constants (GHz): 1.407, 0.625, 0.514

CP(C)CC(=O)C(=O)CCCl, C7H12ClO2P:

Frequencies (harmonic, cm-1): 10, 44, 67, 82, 99, 144, 172, 200, 208, 227, 250, 283, 306, 339, 368, 448, 514, 582, 620, 679, 687, 706, 730, 783, 797, 842, 904, 921, 939, 952, 970, 1044, 1067, 1148, 1192, 1212, 1227, 1310, 1326, 1340, 1346, 1369, 1444, 1459, 1461, 1467, 1475, 1484, 1498, 1731, 1765, 3033, 3036, 3054, 3074, 3109, 3121, 3122, 3129, 3130, 3134, 3144, 3180
Zero-point energy: 113.7 kcal/mol
Entropy at 298.15 K (vibrations below 60 cm^-1 counted as 60): 489.4 J/(mol K)
Rotational constants (GHz): 1.141, 0.551, 0.498

CN(C)c1cnc(-c2ccccc2)nc1, C12H13N3:

Frequencies (harmonic, cm-1): 35, 47, 71, 114, 140, 175, 196, 223, 278, 282, 369, 411, 418, 427, 443, 496, 501, 556, 585, 624, 654, 705, 710, 758, 818, 825, 867, 916, 950, 953, 967, 1001, 1009, 1017, 1039, 1046, 1085, 1092, 1097, 1132, 1160, 1171, 1192, 1210, 1212, 1274, 1298, 1338, 1351, 1363, 1382, 1435, 1454, 1478, 1484, 1492, 1498, 1514, 1516, 1534, 1538, 1577, 1632, 1633, 1652, 2986, 2990, 3092, 3092, 3138, 3146, 3180, 3189, 3190, 3190, 3202, 3216, 3218
Zero-point energy: 144.7 kcal/mol
Entropy at 298.15 K (vibrations below 60 cm^-1 counted as 60): 473.5 J/(mol K)
Rotational constants (GHz): 2.233, 0.274, 0.245

C=C(/C=C/C=O)c1cccs1, C9H8OS:

Frequencies (harmonic, cm-1): 36, 79, 92, 140, 177, 192, 265, 291, 335, 449, 496, 555, 567, 614, 640, 692, 714, 724, 765, 852, 865, 872, 919, 930, 982, 1002, 1020, 1058, 1090, 1112, 1149, 1239, 1256, 1326, 1333, 1397, 1413, 1440, 1483, 1571, 1632, 1672, 1744, 2919, 3137, 3152, 3203, 3212, 3227, 3251, 3255
Zero-point energy: 89.4 kcal/mol
Entropy at 298.15 K (vibrations below 60 cm^-1 counted as 60): 425.9 J/(mol K)
Rotational constants (GHz): 1.597, 0.589, 0.472

C=C(/C=C\C=O)c1cccs1, C9H8OS:

Frequencies (harmonic, cm-1): 34, 43, 102, 134, 176, 223, 268, 348, 376, 397, 496, 540, 570, 579, 661, 710, 731, 760, 776, 813, 848, 873, 920, 922, 927, 1011, 1024, 1061, 1091, 1107, 1111, 1216, 1236, 1292, 1381, 1397, 1436, 1452, 1471, 1568, 1647, 1658, 1735, 2984, 3150, 3156, 3188, 3213, 3228, 3251, 3256
Zero-point energy: 89.4 kcal/mol
Entropy at 298.15 K (vibrations below 60 cm^-1 counted as 60): 424.5 J/(mol K)
Rotational constants (GHz): 2.380, 0.508, 0.452